## Deprotonation enthalpies of CC(=O)NC(C)=S (calculated, gas phase, 298.15 K, from a machine-learned potential, ±0.019 eV)

ion formed          atom  deprotonation enthalpy (eV)
CC(=O)[N-]C(C)=S    N     14.622
[CH2-]C(=O)NC(C)=S  C     15.278